Enthalpies of isomers, computed (gas phase, 298.15 K, ±0.009 eV)

**C6H12N2O**

isomer	relative enthalpy (eV)
NC[C@H]1CC[C@@H]1C(N)=O	0.000
NC[C@H]1CC[C@H]1C(N)=O	0.063

**C10H13NO3**

isomer	relative enthalpy (eV)
COC(=O)/C=C/C=C/C=C/NC(C)=O	0.000
COC(=O)/C=C/C=C/C=C\NC(C)=O	0.024
COC(=O)/C=C/C=C\C=C\NC(C)=O	0.042
COC(=O)/C=C/C=C\C=C/NC(C)=O	0.100